Calculated bond dissociation enthalpy by substituent (isolated molecules, 298.15 K, machine-learned potential, ±0.5 kcal/mol)

substituent: molecule, product, bond dissociation enthalpy (kcal/mol)
H: CC(C)(C)CCCN, CC(C)(C)CCC[NH] + [H], 99.3
dimethylamino: CN(C)C(CN)CC(C)(C)C, CN(C)C(C[NH])CC(C)(C)C + [H], 99.7
4-nitrophenyl: CC(C)(C)CC(CN)c1ccc([N+](=O)[O-])cc1, CC(C)(C)CC(C[NH])c1ccc([N+](=O)[O-])cc1 + [H], 100.0
hydroxy: CC(C)(C)CC(O)CN, CC(C)(C)CC(O)C[NH] + [H], 100.3
amino: CC(C)(C)CC(N)CN, CC(C)(C)CC(N)C[NH] + [H], 100.7
formyl: CC(C)(C)CC(C=O)CN, CC(C)(C)CC(C=O)C[NH] + [H], 100.9